Geometry and vibrations of C[S@@](=O)C[C@@H](O)[C@H](O)CC(=O)O, C6H12O5S, calculated (isolated molecules, Å, at the energy minimum):

Frequencies (harmonic, cm-1): 37, 45, 55, 101, 127, 161, 200, 210, 220, 255, 293, 313, 362, 376, 399, 493, 518, 531, 614, 631, 650, 667, 710, 764, 805, 817, 881, 911, 960, 974, 997, 1022, 1062, 1092, 1102, 1110, 1168, 1194, 1220, 1272, 1284, 1296, 1336, 1340, 1367, 1410, 1422, 1428, 1439, 1457, 1465, 1475, 1479, 1806, 3038, 3047, 3063, 3070, 3077, 3108, 3114, 3154, 3161, 3560, 3722, 3771
Zero-point energy: 504 kJ/mol
Entropy at 298.15 K (vibrations below 60 cm^-1 counted as 60): 481.2 J/(mol K)
Rotational constants (GHz): 1.737, 0.399, 0.383

24
C[S@@](=O)C[C@@H](O)[C@H](O)CC(=O)O
C -1.57 -3.28 -1.26
S -1.05 -2.30 0.14
O 0.40 -2.63 0.35
C -1.10 -0.71 -0.71
C -0.67 0.48 0.15
O -1.51 0.61 1.28
C 0.80 0.44 0.60
O 0.93 -0.37 1.75
C 1.29 1.82 0.98
C 1.49 2.71 -0.21
O 1.29 2.41 -1.36
O 1.93 3.93 0.16
H -2.59 -3.01 -1.53
H -0.88 -3.12 -2.08
H -1.53 -4.32 -0.93
H -0.46 -0.79 -1.60
H -2.14 -0.57 -1.02
H -0.82 1.36 -0.47
H -1.04 0.16 2.00
H 1.41 0.05 -0.22
H 0.93 -1.30 1.45
H 0.60 2.30 1.67
H 2.24 1.73 1.50
H 2.04 4.44 -0.66